Calculated reaction enthalpies from bond strengths (gas phase, 298.15 K, bond dissociation enthalpies in kJ/mol, ±2 kJ/mol)

O=C1C(S)CCC1Cl + methane, C -> CC1CCC(S)C1=O + hydrogen chloride, Cl; broken C-Cl in O=C1C(S)CCC1Cl 308.5, C-H in methane, C 438.0; formed C-C in CC1CCC(S)C1=O 342.9, Cl-H in hydrogen chloride, Cl 431.1; ΔH 746.5 - 774.0 = -27.5 kJ/mol

CC(C)c1nc(F)cs1 + bromine, BrBr -> bromomethane, CBr + CC(Br)c1nc(F)cs1; broken C-C in CC(C)c1nc(F)cs1 310.4, Br-Br in bromine, BrBr 192.5; formed C-Br in bromomethane, CBr 293.5, C-Br in CC(Br)c1nc(F)cs1 224.3; ΔH 502.9 - 517.8 = -14.9 kJ/mol

C[Si](C)(C)CCCN + chlorine, ClCl -> C[Si](C)(C)CCCCl + NCl; broken C-N in C[Si](C)(C)CCCN 359.1, Cl-Cl in chlorine, ClCl 242.0; formed C-Cl in C[Si](C)(C)CCCCl 358.5, N-Cl in NCl 256.4; ΔH 601.1 - 614.9 = -13.8 kJ/mol